**Calculated reaction enthalpies from bond strengths (isolated molecules, 298.15 K, bond dissociation enthalpies in kJ/mol, ±2 kJ/mol)**

COC(=S)CC(C)=O + methane (C) → CCC(=S)OC + acetaldehyde (CC=O)
Broken: C-C in COC(=S)CC(C)=O 299.1, C-H in methane (C) 438.0
Formed: C-C in CCC(=S)OC 331.8, C-H in acetaldehyde (CC=O) 372.9
ΔH = 737.1 - 704.7 = 32.4 kJ/mol